A relaxed molecule: computed positions (Å); atoms in the order of the SMILES, hydrogens last

18
C6H9BrO2
O -1.153 -1.023 2.148
C -0.506 -1.712 1.405
O -0.478 -3.057 1.498
C 0.357 -1.216 0.279
C 0.305 0.284 0.138
C -0.977 0.981 -0.377
C -0.069 1.990 -1.121
C 1.023 0.920 -1.054
Br 2.868 1.464 -0.824
H -1.052 -3.289 2.240
H 0.029 -1.710 -0.639
H 1.379 -1.558 0.463
H 0.627 0.767 1.060
H -1.660 1.366 0.374
H -1.521 0.342 -1.072
H 0.180 2.836 -0.484
H -0.363 2.342 -2.106
H 1.015 0.271 -1.927

Bonds of each atom but hydrogen, with their lengths:
O1: C2 1.202
C2: O1 1.202, O3 1.349, C4 1.503
O3: C2 1.349, H10 0.966
C4: C2 1.503, C5 1.508, H11 1.093, H12 1.093
C5: C4 1.508, C6 1.547, C8 1.530, H13 1.090
C6: C5 1.547, C7 1.548, H14 1.086, H15 1.090
C7: C6 1.548, C8 1.530, H16 1.088, H17 1.087
C8: C5 1.530, C7 1.530, Br9 1.937, H18 1.088
Br9: C8 1.937

Double bond: O1=C2

SMILES: O=C(O)C[C@@H]1CC[C@H]1Br